## Computed electron affinities of radicals (isolated molecules, 298.15 K, from a machine-learned potential, ±0.6 kcal/mol)

radical,anion,electron affinity (kcal/mol)
N#C[C]1COC(Cc2ccccc2)C1,N#C[C-]1COC(Cc2ccccc2)C1,39.2